## Dissociation curves (computed, isolated molecules, molecules kept rigid in the shapes that they have in contact, zero with the same shapes far apart, ±0.1 kcal/mol)

### O=C[C@@H]1N[C@@H]1Cl and ClC(Cl)Cl (chloroform), C···Cl

| distance (Å) | energy (kcal/mol) |
| --- | --- |
| 3.16 | -3.2 |
| 3.36 | -5.2 |
| 3.56 | -5.7 |
| 3.76 | -5.4 |
| 3.96 | -4.8 |
| 4.26 | -3.8 |
| 4.56 | -2.9 |
| 5.06 | -1.8 |
| 5.56 | -1.2 |
| 6.56 | -0.5 |
| 7.56 | -0.3 |
| 9.56 | -0.1 |

### CN(C)C (trimethylamine) and c1ccoc1 (furan), N···C

| distance (Å) | energy (kcal/mol) |
| --- | --- |
| 2.93 | -1.4 |
| 3.13 | -3.5 |
| 3.33 | -4.0 |
| 3.53 | -3.7 |
| 3.73 | -3.2 |
| 4.03 | -2.4 |
| 4.33 | -1.8 |
| 4.83 | -1.0 |
| 5.33 | -0.6 |
| 6.33 | -0.2 |
| 7.33 | -0.1 |
| 9.33 | 0.0 |

### OB(O)OCCl and Fc1ccccc1 (fluorobenzene), H···C

| distance (Å) | energy (kcal/mol) |
| --- | --- |
| 2.03 | -2.8 |
| 2.23 | -5.6 |
| 2.43 | -6.3 |
| 2.63 | -5.9 |
| 2.83 | -5.2 |
| 3.13 | -4.0 |
| 3.43 | -3.0 |
| 3.93 | -1.9 |
| 4.43 | -1.2 |
| 5.43 | -0.6 |
| 6.43 | -0.3 |
| 8.43 | -0.1 |

### CCCN=C=S and CCO (ethanol), S···H

| distance (Å) | energy (kcal/mol) |
| --- | --- |
| 2.37 | -4.6 |
| 2.57 | -6.2 |
| 2.77 | -6.6 |
| 2.97 | -6.4 |
| 3.17 | -5.8 |
| 3.47 | -4.9 |
| 3.77 | -4.0 |
| 4.27 | -2.8 |
| 4.77 | -2.0 |
| 5.77 | -0.9 |
| 6.77 | -0.4 |
| 8.77 | -0.1 |